Vibrations, computed (isolated molecules, harmonic)

COC(=O)[C@]12CCNC[C@H](C(F)(F)F)[C@H]1NCS2, C10H15F3N2O2S:

Frequencies (harmonic, cm-1): 45, 59, 68, 86, 112, 126, 156, 160, 181, 202, 224, 230, 260, 274, 307, 323, 340, 363, 382, 406, 465, 491, 521, 538, 585, 598, 618, 633, 694, 704, 750, 769, 805, 829, 850, 882, 906, 920, 954, 971, 984, 1015, 1029, 1040, 1081, 1112, 1135, 1155, 1169, 1183, 1186, 1197, 1209, 1221, 1226, 1250, 1271, 1280, 1294, 1305, 1317, 1338, 1344, 1363, 1380, 1397, 1415, 1441, 1477, 1491, 1496, 1501, 1503, 1506, 1508, 1519, 1521, 1774, 2961, 2986, 3065, 3067, 3072, 3082, 3089, 3105, 3121, 3144, 3151, 3152, 3182, 3534, 3567
Zero-point energy: 692.0 kJ/mol
Entropy at 298.15 K (vibrations below 60 cm^-1 counted as 60): 546.6 J/(mol K)
Rotational constants (GHz): 0.661, 0.294, 0.251

COC(=O)[C@]12CCNC[C@H](C(F)(F)F)[C@@H]1NCS2, C10H15F3N2O2S:

Frequencies (harmonic, cm-1): 36, 47, 75, 105, 112, 134, 156, 162, 185, 211, 220, 258, 258, 274, 304, 322, 338, 364, 389, 440, 470, 489, 503, 518, 552, 573, 585, 638, 686, 703, 737, 769, 787, 825, 856, 880, 892, 933, 937, 963, 986, 1024, 1064, 1066, 1098, 1122, 1142, 1150, 1166, 1181, 1186, 1187, 1211, 1219, 1234, 1263, 1274, 1287, 1296, 1317, 1319, 1356, 1376, 1382, 1395, 1397, 1427, 1448, 1472, 1481, 1487, 1496, 1504, 1506, 1507, 1516, 1523, 1780, 3006, 3010, 3045, 3052, 3070, 3071, 3077, 3086, 3104, 3106, 3149, 3156, 3182, 3550, 3570
Zero-point energy: 692.4 kJ/mol
Entropy at 298.15 K (vibrations below 60 cm^-1 counted as 60): 541.8 J/(mol K)
Rotational constants (GHz): 0.496, 0.381, 0.341

COC(=O)[C@]12CCNC[C@@H](C(F)(F)F)[C@H]1NCS2, C10H15F3N2O2S:

Frequencies (harmonic, cm-1): 31, 43, 50, 80, 108, 130, 150, 160, 180, 208, 216, 233, 262, 287, 302, 314, 350, 365, 398, 411, 413, 492, 508, 532, 543, 571, 638, 655, 698, 712, 748, 774, 791, 822, 864, 896, 902, 926, 941, 961, 989, 1025, 1049, 1065, 1101, 1107, 1126, 1140, 1174, 1177, 1185, 1194, 1202, 1221, 1231, 1256, 1279, 1282, 1288, 1310, 1313, 1346, 1363, 1372, 1392, 1401, 1416, 1451, 1478, 1482, 1488, 1497, 1500, 1500, 1508, 1513, 1534, 1779, 2962, 2980, 3047, 3067, 3072, 3080, 3088, 3099, 3101, 3107, 3150, 3151, 3182, 3525, 3546
Zero-point energy: 691.2 kJ/mol
Entropy at 298.15 K (vibrations below 60 cm^-1 counted as 60): 549.5 J/(mol K)
Rotational constants (GHz): 0.541, 0.292, 0.271

COC(=O)[C@]12CCNC[C@@H](C(F)(F)F)[C@@H]1NCS2, C10H15F3N2O2S:

Frequencies (harmonic, cm-1): 40, 55, 75, 103, 125, 136, 144, 166, 177, 191, 217, 227, 263, 271, 275, 311, 324, 351, 375, 413, 452, 477, 501, 538, 556, 573, 610, 659, 694, 699, 719, 765, 806, 822, 872, 887, 913, 919, 929, 973, 988, 1031, 1062, 1067, 1101, 1121, 1143, 1162, 1165, 1179, 1184, 1194, 1212, 1222, 1232, 1265, 1283, 1285, 1290, 1298, 1315, 1346, 1356, 1368, 1383, 1388, 1412, 1437, 1477, 1487, 1496, 1496, 1506, 1508, 1508, 1516, 1520, 1769, 2972, 2989, 3025, 3056, 3064, 3079, 3093, 3097, 3114, 3121, 3148, 3152, 3179, 3509, 3572
Zero-point energy: 691.1 kJ/mol
Entropy at 298.15 K (vibrations below 60 cm^-1 counted as 60): 546.5 J/(mol K)
Rotational constants (GHz): 0.578, 0.317, 0.268

CCCC(=S)c1ccc(N)cc1, C10H13NS:

Frequencies (harmonic, cm-1): 26, 57, 84, 101, 168, 198, 245, 289, 297, 323, 339, 387, 416, 434, 489, 508, 554, 619, 648, 701, 746, 756, 824, 840, 850, 875, 904, 965, 969, 997, 1028, 1060, 1084, 1105, 1123, 1150, 1199, 1206, 1246, 1299, 1310, 1324, 1331, 1353, 1365, 1378, 1417, 1473, 1498, 1504, 1507, 1518, 1553, 1618, 1648, 1670, 3034, 3039, 3048, 3079, 3106, 3115, 3118, 3175, 3176, 3203, 3211, 3581, 3689
Zero-point energy: 551.2 kJ/mol
Entropy at 298.15 K (vibrations below 60 cm^-1 counted as 60): 457.0 J/(mol K)
Rotational constants (GHz): 1.296, 0.473, 0.359